# Conformers (computed, gas phase, atoms numbered as in the SMILES, hydrogens last, ±0.4 kJ/mol)

## O=S(=O)(Nc1cnn[nH]1)[C@@H]1C[C@H]1OC(F)(F)F

conformer: shape | ΔE (kJ/mol)
- 1: O1-S2-N4-C5 -178°; S2-N4-C5-C6 -130°; O1-S2-C10-C11 41°; C11-C12-O13-C14 159°; C12-O13-C14-F15 179° | 0.0
- 2: O1-S2-N4-C5 45°; S2-N4-C5-C6 136°; O1-S2-C10-C11 37°; C11-C12-O13-C14 155°; C12-O13-C14-F15 174°; hydrogen bond N9-H···O1 2.27 Å | 0.5
- 3: O1-S2-N4-C5 40°; S2-N4-C5-C6 141°; O1-S2-C10-C11 -93°; C11-C12-O13-C14 161°; C12-O13-C14-F15 60°; hydrogen bond N9-H···O1 2.18 Å | 14.7

## O=S(=O)(Nc1cnnc(C(F)(F)F)c1)c1cc2ccccc2nn1

- 1: O1-S2-N4-C5 -56°; S2-N4-C5-C6 -137°; N8-C9-C10-F11 65°; O1-S2-C15-C16 -16° | 0.0
- 2: O1-S2-N4-C5 169°; S2-N4-C5-C6 -143°; N8-C9-C10-F11 61°; O1-S2-C15-C16 116° | 0.0
- 3: O1-S2-N4-C5 -56°; S2-N4-C5-C6 58°; N8-C9-C10-F11 62°; O1-S2-C15-C16 -20° | 2.1
- 4: O1-S2-N4-C5 170°; S2-N4-C5-C6 57°; N8-C9-C10-F11 177°; O1-S2-C15-C16 117° | 2.1